Calculated electron affinities of radicals (gas phase, 298.15 K, ±0.5 kcal/mol)

radical: anion, electron affinity (kcal/mol)
- CCC1CC(F)CC[C]1C(=O)O: CCC1CC(F)CC[C-]1C(=O)O, 41.7
- CCC1CC(F)CCC1C([O])=O: CCC1CC(F)CCC1C(=O)[O-], 83.5
- C[N]C(=O)OCC#N: C[N-]C(=O)OCC#N, 72.3
- CNC(=O)O[CH]C#N: CNC(=O)O[CH-]C#N, 34.9
- CN(C)C(=O)[CH]CC(N)=O: CN(C)C(=O)[CH-]CC(N)=O, 47.5
- CN(C)C(=O)C[CH]C(N)=O: CN(C)C(=O)C[CH-]C(N)=O, 43.9
- CN(C)C(=O)CCC([NH])=O: CN(C)C(=O)CCC([NH-])=O, 70.2
- [CH2]C(=O)NC1COC(F)C1: [CH2-]C(=O)NC1COC(F)C1, 40.0
- CC(=O)[N]C1COC(F)C1: CC(=O)[N-]C1COC(F)C1, 70.4
- [C]#Cc1ccccc1C=O: [C-]#Cc1ccccc1C=O, 83.5
- O=C1[CH]CO1: O=C1[CH-]CO1, 44.2
- O=C([CH]c1ccco1)N=CCc1ccccc1: O=C([CH-]c1ccco1)N=CCc1ccccc1, 49.2